Deprotonation enthalpies of NC(OC(=O)n1cnnc1)c1n[nH]c2c1ccc1cccnc12 (computed, isolated molecules, 298.15 K, machine-learned potential, ±0.8 kcal/mol):

| ion formed | atom | deprotonation enthalpy (kcal/mol) |
| --- | --- | --- |
| NC(OC(=O)n1cnnc1)c1n[n-]c2c1ccc1cccnc12 | N | 332.8 |